Computed conformers of O=C(O)c1cc(NC(=O)[C@@H]2CCO[C@H]([N+](=O)[O-])O2)cc([N+](=O)[O-])c1 (gas phase, atoms numbered as in the SMILES, hydrogens last, ±0.004 eV)

{"conformer": "1", "shape": "O1-C2-O3-H25 0°; O1-C2-C4-C5 180°; C5-C6-N7-C8 177°; C6-N7-C8-O9 0°; N7-C8-C10-C11 113°; C8 on C10 equatorial; N15 on C14 equatorial; hydrogen bond N7-H···O18 2.02 Å", "delta_e_ev": 0.000}
{"conformer": "2", "shape": "O1-C2-O3-H25 0°; O1-C2-C4-C5 -180°; C5-C6-N7-C8 1°; C6-N7-C8-O9 0°; N7-C8-C10-C11 112°; C8 on C10 equatorial; N15 on C14 equatorial; hydrogen bond N7-H···O18 2.03 Å", "delta_e_ev": 0.006}
{"conformer": "3", "shape": "O1-C2-O3-H25 0°; O1-C2-C4-C5 1°; C5-C6-N7-C8 4°; C6-N7-C8-O9 -1°; N7-C8-C10-C11 113°; C8 on C10 equatorial; N15 on C14 equatorial; hydrogen bond N7-H···O18 2.02 Å", "delta_e_ev": 0.008}
{"conformer": "4", "shape": "O1-C2-O3-H25 0°; O1-C2-C4-C5 1°; C5-C6-N7-C8 177°; C6-N7-C8-O9 1°; N7-C8-C10-C11 127°; hydrogen bond N7-H···O18 2.04 Å", "delta_e_ev": 0.039}